Acidities (computed, isolated molecules, 298.15 K, from a machine-learned potential, ±0.5 kcal/mol):

**C=CCNC(=O)C(N)OC**

ion formed: atom | deprotonation enthalpy (kcal/mol)
- C=CC[N-]C(=O)C(N)OC: N | 353.8
- C=CCNC(=O)C([NH-])OC: N | 371.4
- C=CCNC(=O)[C-](N)OC: C | 378.4

**NCCC=NCF**

- [NH-]CCC=NCF: N | 389.6

**CCc1cc(C#N)oc1C(N)=O**

- CCc1cc(C#N)oc1C([NH-])=O: N | 346.6

**CC(=O)SCS(C)=O**

- [CH2-]C(=O)SCS(C)=O: C | 347.3
- CC(=O)S[CH-]S(C)=O: C | 358.6
- [CH2-]S(=O)CSC(C)=O: C | 368.6